Conformers of COc1ccc([C@@H]2[C@H]3CCC[C@H]32)cc1 (computed, isolated molecules, atoms numbered as in the SMILES, hydrogens last, machine-learned potential, ±0.004 eV):

conformer: shape | relative energy (eV)
1: C1-O2-C3-C4 -180°; C5-C6-C7-C8 35° | 0.000
2: C1-O2-C3-C4 -180°; C5-C6-C7-C8 -145° | 0.004
3: C1-O2-C3-C4 0°; C5-C6-C7-C8 -55° | 0.044
4: C1-O2-C3-C4 180°; C5-C6-C7-C8 35° | 0.139
5: C1-O2-C3-C4 0°; C5-C6-C7-C8 36° | 0.143